## Calculated reaction energies (isolated molecules, 298.15 K, from a machine-learned potential, ±0.5 kcal/mol)

| reaction | type | ΔH (kcal/mol) | ΔG (kcal/mol) |
| --- | --- | --- | --- |
| CSc1cccnc1S + OO (hydrogen peroxide) = CS(=O)c1cccnc1S + O (water) | oxidation of the sulfur atom with hydrogen peroxide | -50.2 | -48.7 |
| CS(=O)CCCF + C (methane) = CCCF + CS(C)=O (dimethyl sulfoxide) | exchange of groups with methane | 3.4 | 1.5 |
| CC(CF)=NO + C (methane) = CC(C)=NO + CF (fluoromethane) | exchange of groups with methane | 3.2 | 2.1 |